# Conformers (computed, isolated molecules, atoms numbered as in the SMILES, hydrogens last, machine-learned potential, ±0.4 kJ/mol)

## CN(C)c1ccccc1CO

conformer	shape	relative energy (kJ/mol)
1	C1-N2-C4-C5 -26°; C8-C9-C10-O11 131°; C9-C10-O11-H24 47°	0.0
2	C1-N2-C4-C5 17°; C8-C9-C10-O11 87°; C9-C10-O11-H24 -50°	6.6
3	C1-N2-C4-C5 18°; C8-C9-C10-O11 -30°; C9-C10-O11-H24 -59°	7.6
4	C1-N2-C4-C5 18°; C8-C9-C10-O11 82°; C9-C10-O11-H24 -177°	11.0
5	C1-N2-C4-C5 63°; C8-C9-C10-O11 1°; C9-C10-O11-H24 179°	15.8

## CN(C)c1ccccc1F

conformer	shape	relative energy (kJ/mol)
1	C1-N2-C4-C5 116°	0.0
2	C1-N2-C4-C5 -154°	1.0